**Bonds broken and formed (computed, gas phase, 298.15 K, bond dissociation enthalpies in kJ/mol, machine-learned potential, ±1.9 kJ/mol)**

OCC(Br)C1CC1 + hydrogen bromide (Br) -> OC(Br)C(Br)C1CC1 + hydrogen ([H][H]): ΔH 42.6 kJ/mol
  broken: C-H in OCC(Br)C1CC1 391.3, Br-H in hydrogen bromide (Br) 364.7
  formed: C-Br in OC(Br)C(Br)C1CC1 278.0, H-H in hydrogen ([H][H]) 435.4